Isomers, calculated (gas phase, 298.15 K)

**C6H15BO2Si (±0.8 kJ/mol)**

isomer	ΔH relative to the lowest isomer listed (kJ/mol)
C/C(=C\B(O)O)[Si](C)(C)C	0.0
C/C(=C/B(O)O)[Si](C)(C)C	3.6

**C6H4N6O2 (±3 kJ/mol)**

isomer	ΔH relative to the lowest isomer listed (kJ/mol)
O=C(Nc1nnno1)c1cnccn1	0.0
O=C(Nc1nnon1)c1ccncn1	34.5
O=C(Nc1cnccn1)c1nnon1	55.6
N#Cc1[nH]cnc1[C@H](O)c1nnon1	96.6
O=C(Nc1nnno1)c1ccnnc1	103.2
Cc1nnc2c([N+](=O)[O-])cnnc2n1	324.3

**C11H14O2Si (±1 kJ/mol)**

isomer	ΔH relative to the lowest isomer listed (kJ/mol)
Cc1ccc([C@H](O)/C=C/C(=O)[SiH3])cc1	0.0
Cc1ccc([C@H](O)/C=C\C(=O)[SiH3])cc1	8.6

**C12H12O2 (±1 kJ/mol)**

isomer	ΔH relative to the lowest isomer listed (kJ/mol)
C=C(/C=C/OC(C)=O)c1ccccc1	0.0
C=C(/C=C\OC(C)=O)c1ccccc1	1.9

**C14H10N2S (±1.1 kJ/mol)**

isomer	ΔH relative to the lowest isomer listed (kJ/mol)
N#Cc1ccc(/N=C/C=C/c2cccs2)cc1	0.0
N#Cc1ccc(/N=C\C=C\c2cccs2)cc1	3.4
N#Cc1ccc(/N=C/C=C\c2cccs2)cc1	6.5
N#Cc1ccc(/N=C\C=C/c2cccs2)cc1	17.3

**C5H9NO5 (±2 kJ/mol)**

isomer	ΔH relative to the lowest isomer listed (kJ/mol)
COC(=O)N[C@H](CO)C(=O)O	0.0
COC[C@H](NC(=O)O)C(=O)O	6.0
COC(=O)N[C@H](OC)C(=O)O	48.6
O=[N+]([O-])O[C@H]1C[C@@H](CO)CO1	500.6

**C13H15NO4 (±1.2 kJ/mol)**

isomer	ΔH relative to the lowest isomer listed (kJ/mol)
C=CO[C@H](/C=C/CCO)c1ccc([N+](=O)[O-])cc1	0.0
C=CO[C@H](/C=C\CCO)c1ccc([N+](=O)[O-])cc1	1.9

**C15H17BN2O4S (±4 kJ/mol)**

isomer	ΔH relative to the lowest isomer listed (kJ/mol)
O=S(=O)(Nc1ccncc1B(O)O)c1ccc2c(c1)CCCC2	0.0
O=C(c1ccccc1)C1(OCc2nnc(B(O)O)s2)CCCC1	92.8
COB(O)c1ncc(/C=N/c2csc(C(=O)C3CCCC3)c2)o1	143.5